Reaction thermochemistry (computed, gas phase, 298.15 K, from a machine-learned potential, ±0.9 kcal/mol)

{"reaction": "CC(=O)Nc1cccc(CCN(C)C)c1 + C (methane) → CC(=O)Nc1cccc(C)c1 + CCN(C)C", "type": "exchange of groups with methane", "delta_h_kcal_per_mol": 2.9, "delta_g_kcal_per_mol": -0.2}
{"reaction": "CC(=O)Nc1cccc(CCN(C)C)c1 + O[N+](=O)[O-] (nitric acid) → CC(=O)Nc1cc(CCN(C)C)cc([N+](=O)[O-])c1 + O (water)", "type": "nitration of the aromatic ring with nitric acid", "delta_h_kcal_per_mol": -31.3, "delta_g_kcal_per_mol": -29.4}
{"reaction": "CC(=O)Nc1cccc(CCN(C)C)c1 + ClCl (chlorine) → CC(=O)Nc1ccc(Cl)c(CCN(C)C)c1 + Cl (hydrogen chloride)", "type": "chlorination of the aromatic ring", "delta_h_kcal_per_mol": -29.8, "delta_g_kcal_per_mol": -29.0}
{"reaction": "CC(=O)Nc1cccc(CCN(C)C)c1 + ClCl (chlorine) → CC(=O)Nc1cccc(CCN(C)CCl)c1 + Cl (hydrogen chloride)", "type": "chlorination of a saturated carbon", "delta_h_kcal_per_mol": -34.4, "delta_g_kcal_per_mol": -33.2}
{"reaction": "CC(=O)Nc1cccc(CCS)c1 + O[N+](=O)[O-] (nitric acid) → CC(=O)Nc1cc(CCS)cc([N+](=O)[O-])c1 + O (water)", "type": "nitration of the aromatic ring with nitric acid", "delta_h_kcal_per_mol": -30.4, "delta_g_kcal_per_mol": -28.8}
{"reaction": "CC(=O)Nc1cccc(CCS)c1 + ClCl (chlorine) → O=C(CCl)Nc1cccc(CCS)c1 + Cl (hydrogen chloride)", "type": "chlorination of a saturated carbon", "delta_h_kcal_per_mol": -26.9, "delta_g_kcal_per_mol": -25.6}
{"reaction": "CC(=O)Nc1cccc(CCS)c1 + O[N+](=O)[O-] (nitric acid) → CC(=O)Nc1ccc([N+](=O)[O-])c(CCS)c1 + O (water)", "type": "nitration of the aromatic ring with nitric acid", "delta_h_kcal_per_mol": -28.8, "delta_g_kcal_per_mol": -26.9}
{"reaction": "CC(=O)Nc1cccc(CCS)c1 + ClCl (chlorine) → CC(=O)Nc1cccc(CC(S)Cl)c1 + Cl (hydrogen chloride)", "type": "chlorination of a saturated carbon", "delta_h_kcal_per_mol": -27.8, "delta_g_kcal_per_mol": -27.2}
{"reaction": "CC(=O)OCCc1cccc(C#N)c1 + ClCl (chlorine) → CC(=O)OCCc1cc(C#N)ccc1Cl + Cl (hydrogen chloride)", "type": "chlorination of the aromatic ring", "delta_h_kcal_per_mol": -29.3, "delta_g_kcal_per_mol": -28.3}
{"reaction": "CC(=O)OCCc1cccc(C#N)c1 + C (methane) → C#N (hydrogen cyanide) + CC(=O)OCCc1cccc(C)c1", "type": "exchange of groups with methane", "delta_h_kcal_per_mol": 9.0, "delta_g_kcal_per_mol": 7.7}
{"reaction": "CC(=O)OCCc1cccc(C#N)c1 + ClCl (chlorine) → CC(=O)OCC(Cl)c1cccc(C#N)c1 + Cl (hydrogen chloride)", "type": "chlorination of a saturated carbon", "delta_h_kcal_per_mol": -28.3, "delta_g_kcal_per_mol": -27.2}
{"reaction": "CC(=O)OCCc1cccc(C#N)c1 + O[N+](=O)[O-] (nitric acid) → CC(=O)OCCc1cc(C#N)cc([N+](=O)[O-])c1 + O (water)", "type": "nitration of the aromatic ring with nitric acid", "delta_h_kcal_per_mol": -28.3, "delta_g_kcal_per_mol": -26.4}